**Calculated enthalpies of homolysis of OC=C(O)CO (isolated molecules, 298.15 K, from a machine-learned potential, ±0.4 kcal/mol)**

| bond | radicals formed | enthalpy of homolysis (kcal/mol) |
| --- | --- | --- |
| C-O | [OH] (hydroxyl radical) + [CH]=C(O)CO | 110.9 |
| C-O | OC=[C]CO + [OH] (hydroxyl radical) | 111.7 |
| C-C | O[C]=CO + [CH2]O | 102.6 |
| C-O | [CH2]C(O)=CO + [OH] (hydroxyl radical) | 79.3 |
| O-H | [O]C=C(O)CO + [H] (hydrogen atom) | 74.3 |
| C-H | O[C]=C(O)CO + [H] (hydrogen atom) | 114.6 |
| O-H | [O]C(=CO)CO + [H] (hydrogen atom) | 72.1 |
| C-H | O[CH]C(O)=CO + [H] (hydrogen atom) | 84.1 |
| O-H | [O]CC(O)=CO + [H] (hydrogen atom) | 105.9 |